Computed reaction thermochemistry (isolated molecules, 298.15 K, ±0.03 eV)

reaction	reaction enthalpy (eV)
CC(=O)Nc1nccc(C2CC2)n1 + chlorine (ClCl) ⇌ CC(=O)Nc1nccc(C2(Cl)CC2)n1 + hydrogen chloride (Cl)	-1.186
CC(=O)C=NOC(=O)Cc1ccc([N+](=O)[O-])cc1 + methane (C) ⇌ CC(=O)C=NOC(C)=O + Cc1ccc([N+](=O)[O-])cc1	0.003
CN(C)CC=CC(=O)O + bromine (BrBr) ⇌ CN(C)CC(Br)C(Br)C(=O)O	-1.035
C#CN1CCC(S(C)(=O)=O)CC1=O + chlorine (ClCl) ⇌ C#CN1CCC(S(C)(=O)=O)C(Cl)C1=O + hydrogen chloride (Cl)	-1.050
CS(=O)CC(Cl)C(F)F + methane (C) ⇌ CC(F)F + CS(=O)CCCl	0.042
CS(=O)(=O)c1cc(Cc2ccccc2)ccn1 + nitric acid (O[N+](=O)[O-]) ⇌ CS(=O)(=O)c1nccc(Cc2ccccc2)c1[N+](=O)[O-] + water (O)	-0.837